Tautomers, computed (isolated molecules, 298.15 K, ±1.7 kJ/mol)

tautomer A            tautomer B            ΔH (A to B) (kJ/mol)  ΔG (A to B) (kJ/mol)
[O-][N+](O)=C1NCCCS1  O=[N+]([O-])C1NCCCS1  -36.3                 -34.1